A distorted molecule: calculated positions (Å), displacements from the relaxed shape (Å), forces (eV/Å, ±0.009) and work on the way back, half of force times distance (eV); atoms in the order of the SMILES, hydrogens last

CC[C@@H]1C=C[C@@H](C(C)(C)C)C=C1

C1: at (-1.431, 1.848, 3.103); moved by (-0.041, 0.075, -0.010); force (-2.124, -4.155, 6.652); work (0.146)
C2: at (-0.215, 0.991, 3.417); moved by (-0.068, 0.072, 0.091); force (0.944, -0.636, -3.856); work (0.230)
C3: at (0.368, 0.328, 2.055); moved by (0.014, 0.085, 0.016); force (-3.174, -0.034, 0.130); work (0.023)
C4: at (0.816, 1.445, 0.982); moved by (0.060, 0.187, -0.028); force (-5.306, -9.041, 2.021); work (1.033)
C5: at (0.611, 1.166, -0.244); moved by (0.222, -0.044, 0.027); force (-4.274, 2.074, -5.056); work (0.588)
C6: at (-0.555, 0.125, -0.821); moved by (-0.107, 0.011, 0.044); force (7.325, 1.167, -0.677); work (0.400)
C7: at (0.356, -0.605, -2.011); moved by (0.023, 0.110, -0.077); force (-4.222, -8.971, 6.266); work (0.783)
C8: at (1.398, -1.552, -1.261); moved by (-0.125, -0.122, 0.043); force (5.289, 7.290, -5.264); work (0.888)
C9: at (0.780, 0.089, -3.085); moved by (-0.047, -0.129, -0.045); force (4.210, 7.810, -2.011); work (0.557)
C10: at (-0.644, -1.777, -2.650); moved by (-0.039, -0.031, -0.086); force (-0.397, 3.055, 6.264); work (0.309)
C11: at (-0.954, -0.716, 0.254); moved by (0.082, 0.038, 0.044); force (-5.474, -4.280, -0.180); work (0.310)
C12: at (-0.737, -0.761, 1.558); moved by (-0.068, -0.054, 0.066); force (5.387, 6.655, -3.618); work (0.482)
H13: at (-1.804, 2.332, 4.121); moved by (-0.083, 0.113, 0.070); force (0.643, -0.627, -2.256); work (0.141)
H14: at (-1.312, 2.495, 2.392); moved by (-0.119, -0.083, -0.014); force (1.008, 3.920, -3.825); work (0.196)
H15: at (-2.251, 1.162, 2.785); moved by (-0.041, -0.015, 0.072); force (0.470, 0.506, 0.235); work (0.005)
H16: at (-0.309, 0.153, 4.044); moved by (0.044, 0.011, -0.022); force (-0.940, -0.804, 1.120); work (0.037)
H17: at (0.654, 1.470, 3.738); moved by (-0.004, -0.063, 0.005); force (1.011, 1.603, 1.046); work (0.050)
H18: at (1.182, -0.297, 2.312); moved by (-0.064, 0.038, -0.006); force (1.313, -0.252, 0.403); work (0.048)
H19: at (1.401, 1.992, 1.444); moved by (0.032, -0.092, 0.086); force (5.473, 6.210, 3.428); work (0.051)
H20: at (0.695, 2.095, -0.871); moved by (-0.015, 0.093, 0.064); force (0.699, -1.297, -0.289); work (0.075)
H21: at (-1.307, 0.571, -1.375); moved by (-0.031, -0.010, 0.040); force (-1.650, 1.365, -0.547); work (-0.008)
H22: at (2.108, -1.958, -2.073); moved by (0.046, 0.040, -0.010); force (-1.404, -0.251, 1.250); work (0.044)
H23: at (1.199, -2.125, -0.486); moved by (0.001, -0.002, 0.041); force (-1.604, -2.840, 3.178); work (-0.067)
H24: at (2.205, -0.697, -0.856); moved by (-0.011, 0.022, 0.000); force (-1.743, -2.071, -0.391); work (0.013)
H25: at (0.016, 0.806, -3.402); moved by (0.014, 0.015, 0.066); force (-0.047, -0.398, -0.698); work (0.026)
H26: at (1.386, -0.297, -3.863); moved by (0.102, 0.067, -0.021); force (-0.359, -1.379, -0.915); work (0.055)
H27: at (1.634, 0.888, -2.753); moved by (0.057, -0.030, -0.081); force (-1.616, -1.231, -0.206); work (0.019)
H28: at (-1.461, -1.215, -2.984); moved by (0.038, 0.052, -0.017); force (-1.889, 0.021, -0.277); work (0.033)
H29: at (-0.736, -2.601, -1.919); moved by (0.180, -0.100, -0.075); force (-0.958, 0.789, -0.125); work (0.121)
H30: at (-0.191, -2.190, -3.380); moved by (-0.091, 0.069, 0.003); force (3.285, -2.519, -5.424); work (0.245)
H31: at (-1.900, -1.457, -0.030); moved by (-0.100, 0.004, 0.057); force (2.390, 1.574, 0.263); work (0.109)
H32: at (-1.143, -1.370, 2.197); moved by (-0.003, 0.007, -0.006); force (-2.264, -3.256, 3.358); work (0.018)

Sum of the work: 6.960 eV. Energy above the relaxed shape: 7.146 eV